Calculated electron affinities of radicals (isolated molecules, 298.15 K, from a machine-learned potential, ±2 kJ/mol):

radical: anion, electron affinity (kJ/mol)
Cc1ccnn1B([O])O[Si](C)(C)C: Cc1ccnn1B([O-])O[Si](C)(C)C, 354
COC(=O)C1=N[N]C(C(F)(F)F)=C1: COC(=O)c1cc(C(F)(F)F)[n-]n1, 407
C=CC[N]S(=O)(=O)CN(C)C: C=CC[N-]S(=O)(=O)CN(C)C, 296
C=CCNS(=O)(=O)[CH]N(C)C: C=CCNS(=O)(=O)[CH-]N(C)C, 153
CC(C)c1nc([S])cs1: CC(C)c1nc([S-])cs1, 226
C[Si](C)(C)COCc1ccc([NH])cc1: C[Si](C)(C)COCc1ccc([NH-])cc1, 175
[NH]c1cccc(NCCO)c1: [NH-]c1cccc(NCCO)c1, 165
Nc1cccc([N]CCO)c1: Nc1cccc([N-]CCO)c1, 186
Nc1cccc(NCC[O])c1: Nc1cccc(NCC[O-])c1, 234